## Acidities (calculated, gas phase, 298.15 K, ±1.9 kJ/mol)

### OCN1CCC(F)C1

{"ion_formed": "[O-]CN1CCC(F)C1", "atom": "O", "deprotonation_enthalpy_kj_per_mol": 1535.6}

### C=Cc1cc(N)n[nH]1

{"ion_formed": "C=Cc1cc(N)n[n-]1", "atom": "N", "deprotonation_enthalpy_kj_per_mol": 1464.9}
{"ion_formed": "C=Cc1cc([NH-])n[nH]1", "atom": "N", "deprotonation_enthalpy_kj_per_mol": 1554.3}

### CCSCCO

{"ion_formed": "CCSCC[O-]", "atom": "O", "deprotonation_enthalpy_kj_per_mol": 1551.9}

### O=C(C=CCO)[N+](=O)[O-]

{"ion_formed": "O=C(C=CC[O-])[N+](=O)[O-]", "atom": "O", "deprotonation_enthalpy_kj_per_mol": 1472.0}

### CNC(=O)OCC#N

{"ion_formed": "C[N-]C(=O)OCC#N", "atom": "N", "deprotonation_enthalpy_kj_per_mol": 1463.6}
{"ion_formed": "CNC(=O)O[CH-]C#N", "atom": "C", "deprotonation_enthalpy_kj_per_mol": 1541.7}

### O=C1CCO1

{"ion_formed": "O=C1[CH-]CO1", "atom": "C", "deprotonation_enthalpy_kj_per_mol": 1547.7}